Calculated reaction thermochemistry (isolated molecules, 298.15 K, machine-learned potential, ±3 kJ/mol):

reaction: type; reaction enthalpy (kJ/mol)
- COC(=O)N1C=CNC=C1 + chlorine (ClCl) -> O=C(OCCl)N1C=CNC=C1 + hydrogen chloride (Cl): chlorination of a saturated carbon; -121
- COC(=O)N1C=CNC=C1 + hydrogen ([H][H]) -> COC(=O)N1C=CNCC1: hydrogenation of the C=C bond; -111
- C#CCC(O)(C#N)CN + hydrogen ([H][H]) -> C=CCC(O)(C#N)CN: hydrogenation of the C#C bond to C=C; -169
- C#CCC(O)(C#N)CN -> C#CC=C(C#N)CN + water (O): loss of water; 37
- FC(F)(F)c1ccc(C=C=CC2CO2)cc1 + 1,3-butadiene (C=CC=C) -> FC(F)(F)c1ccc(C2CC=CCC2=CC2CO2)cc1: Diels-Alder reaction with 1,3-butadiene; -201
- FC(F)(F)c1ccc(C=C=CC2CO2)cc1 + methane (C) -> C=C=CC1CO1 + Cc1ccc(C(F)(F)F)cc1: exchange of groups with methane; 28
- NC(=O)c1ccc(Cc2ccccc2)cc1 + water (O) -> ammonia (N) + O=C(O)c1ccc(Cc2ccccc2)cc1: hydrolysis of the C(=O)-N bond; -1
- NC(=O)c1ccc(Cc2ccccc2)cc1 + methane (C) -> Cc1ccc(C(N)=O)cc1 + toluene (Cc1ccccc1): exchange of groups with methane; 11
- NCC1CC(=O)N(Cc2ccccc2)C1 + chlorine (ClCl) -> NCC1CC(=O)N(C(Cl)c2ccccc2)C1 + hydrogen chloride (Cl): chlorination of a saturated carbon; -125
- NCC1CC(=O)N(Cc2ccccc2)C1 + nitric acid (O[N+](=O)[O-]) -> NCC1CC(=O)N(Cc2ccccc2[N+](=O)[O-])C1 + water (O): nitration of the aromatic ring with nitric acid; -115
- COCNCC(=O)OC + chlorine (ClCl) -> COC(=O)CNC(Cl)OC + hydrogen chloride (Cl): chlorination of a saturated carbon; -134
- COCNCC(=O)OC + methane (C) -> CNCOC + methyl acetate (COC(C)=O): exchange of groups with methane; 18